Effects of one substituent (computed, gas phase, 298.15 K, ±3 kJ/mol):

**Addition of water to the C≡N bond with O**

substituent: molecule, product, reaction enthalpy (kJ/mol)
nitro: CN(C)C(C#N)C[N+](=O)[O-], CN(C)C(C[N+](=O)[O-])C(N)=O, -91
bromo: CN(C)C(C#N)CBr, CN(C)C(CBr)C(N)=O, -85
2-oxopropyl: CC(=O)CCC(C#N)N(C)C, CC(=O)CCC(C(N)=O)N(C)C, -78
H: CC(C#N)N(C)C, CC(C(N)=O)N(C)C, -78
difluoromethyl: CN(C)C(C#N)CC(F)F, CN(C)C(CC(F)F)C(N)=O, -76

**Bond dissociation enthalpy**

substituent: molecule, product, bond dissociation enthalpy (kJ/mol)
acetoxy: CC(=O)OCC(C)Br, C[C](Br)COC(C)=O + [H], 407
formyl: CC(Br)CC=O, C[C](Br)CC=O + [H], 408
propargyl: C#CCCC(C)Br, C#CCC[C](C)Br + [H], 409
methoxycarbonyl: COC(=O)CC(C)Br, COC(=O)C[C](C)Br + [H], 410
chloromethyl: CC(Br)CCCl, C[C](Br)CCCl + [H], 411

**Proton affinity**

substituent: molecule, product, proton affinity (kJ/mol)
methoxy: COCC(=O)Nc1cccc(S(C)(=O)=O)c1, COCC(=[OH+])Nc1cccc(S(C)(=O)=O)c1, 870
carboxy: CS(=O)(=O)c1cccc(NC(=O)CC(=O)O)c1, CS(=O)(=O)c1cccc(NC(=[OH+])CC(=O)O)c1, 875
ethyl: CCCC(=O)Nc1cccc(S(C)(=O)=O)c1, CCCC(=[OH+])Nc1cccc(S(C)(=O)=O)c1, 882
cyclopropyl: CS(=O)(=O)c1cccc(NC(=O)CC2CC2)c1, CS(=O)(=O)c1cccc(NC(=[OH+])CC2CC2)c1, 886
carbamoyl: CS(=O)(=O)c1cccc(NC(=O)CC(N)=O)c1, CS(=O)(=O)c1cccc(NC(=[OH+])CC(N)=O)c1, 898